**Proton affinities (calculated, gas phase, 298.15 K, from a machine-learned potential, ±0.5 kcal/mol)**

C=Cc1cocn1

ion formed: atom, proton affinity (kcal/mol)
C=Cc1coc[nH+]1: N, 211.3

C=Cc1nc(C(=O)O)co1

C=Cc1[nH+]c(C(=O)O)co1: N, 213.6
C=Cc1nc(C(O)=[OH+])co1: O, 201.1
C=Cc1nc(C(=O)[OH2+])co1: O, 180.9

C=Cc1nc(C(=O)OC)co1

C=Cc1[nH+]c(C(=O)OC)co1: N, 217.5
C=Cc1nc(C(=[OH+])OC)co1: O, 207.8
C=Cc1nc(C(=O)[OH+]C)co1: O, 189.3

C=Cc1nc(C(C)C)co1

C=Cc1[nH+]c(C(C)C)co1: N, 221.6

C=Cc1nc(C(F)(F)F)co1

C=Cc1[nH+]c(C(F)(F)F)co1: N, 205.9

C=Cc1nc(C(N)=O)co1

C=Cc1[nH+]c(C(N)=O)co1: N, 213.6
C=Cc1nc(C(N)=[OH+])co1: O, 211.7